## Conformers, calculated (gas phase, atoms numbered as in the SMILES, hydrogens last, from a machine-learned potential, ±0.1 kcal/mol)

### COCC(C)(C)c1ncc2ccc(N(C)C)c(C)c2n1

| conformer | shape | energy above the lowest (kcal/mol) |
| --- | --- | --- |
| 1 | C1-O2-C3-C4 -176°; O2-C3-C4-C5 -62°; C3-C4-C7-N8 53°; C12-C13-N14-C15 113° | 0.00 |
| 2 | C1-O2-C3-C4 -179°; O2-C3-C4-C5 61°; C3-C4-C7-N8 180°; C12-C13-N14-C15 -19° | 0.17 |
| 3 | C1-O2-C3-C4 -170°; O2-C3-C4-C5 -174°; C3-C4-C7-N8 -169°; C12-C13-N14-C15 18° | 0.82 |

### C#CCc1nccc(C(=C)C)n1

| conformer | shape | energy above the lowest (kcal/mol) |
| --- | --- | --- |
| 1 | C2-C3-C4-N5 90°; C7-C8-C9-C10 -178° | 0.00 |
| 2 | C2-C3-C4-N5 96°; C7-C8-C9-C10 23° | 0.20 |
| 3 | C2-C3-C4-N5 94°; C7-C8-C9-C10 -18° | 0.24 |
| 4 | C2-C3-C4-N5 -100°; C7-C8-C9-C10 11° | 0.25 |

### CP(C)C(=S)CCC(=O)O

| conformer | shape | energy above the lowest (kcal/mol) |
| --- | --- | --- |
| 1 | C1-P2-C4-S5 -21°; P2-C4-C6-C7 -155°; C4-C6-C7-C8 65°; C6-C7-C8-O9 11°; C7-C8-O10-H21 -179° | 0.00 |
| 2 | C1-P2-C4-S5 -27°; P2-C4-C6-C7 76°; C4-C6-C7-C8 -81°; C6-C7-C8-O9 -30°; C7-C8-O10-H21 178° | 1.24 |
| 3 | C1-P2-C4-S5 -19°; P2-C4-C6-C7 98°; C4-C6-C7-C8 -180°; C6-C7-C8-O9 2°; C7-C8-O10-H21 -180° | 1.46 |
| 4 | C1-P2-C4-S5 23°; P2-C4-C6-C7 114°; C4-C6-C7-C8 180°; C6-C7-C8-O9 3°; C7-C8-O10-H21 180° | 1.61 |
| 5 | C1-P2-C4-S5 134°; P2-C4-C6-C7 -65°; C4-C6-C7-C8 176°; C6-C7-C8-O9 -12°; C7-C8-O10-H21 179° | 1.88 |